## Bonds broken and formed, calculated (isolated molecules, 298.15 K, bond dissociation enthalpies in kcal/mol, ±0.5 kcal/mol)

NCC(=O)C(=O)[N+](=O)[O-] + CCl (chloromethane) → C[N+](=O)[O-] (nitromethane) + NCC(=O)C(=O)Cl: ΔH -11.5 kcal/mol
  broken: N-C in NCC(=O)C(=O)[N+](=O)[O-] 45.5, C-Cl in CCl (chloromethane) 83.6
  formed: N-C in C[N+](=O)[O-] (nitromethane) 60.5, C-Cl in NCC(=O)C(=O)Cl 80.1

O=C(CO)C(=O)C(F)F + CCl (chloromethane) → CC(=O)C(F)F + O=C(Cl)CO: ΔH -15.9 kcal/mol
  broken: C-C in O=C(CO)C(=O)C(F)F 73.8, C-Cl in CCl (chloromethane) 83.6
  formed: C-C in CC(=O)C(F)F 88.5, C-Cl in O=C(Cl)CO 84.8

O=C(Cl)C(=O)CCl + ClCl (chlorine) → O=C(Cl)CCl + O=C(Cl)Cl: ΔH -30.9 kcal/mol
  broken: C-C in O=C(Cl)C(=O)CCl 70.2, Cl-Cl in ClCl (chlorine) 57.8
  formed: C-Cl in O=C(Cl)CCl 82.4, C-Cl in O=C(Cl)Cl 76.5

O=CC(=O)C(=O)CCO + Cl (hydrogen chloride) → OCCCl + O=CC(=O)C=O: ΔH 15.0 kcal/mol
  broken: C-C in O=CC(=O)C(=O)CCO 77.2, Cl-H in Cl (hydrogen chloride) 103.0
  formed: C-Cl in OCCCl 86.0, C-H in O=CC(=O)C=O 79.2

O=CC(=O)C1CO1 + O (water) → O=CO (formic acid) + O=CC1CO1 (formyloxirane): ΔH -10.2 kcal/mol
  broken: C-C in O=CC(=O)C1CO1 71.6, O-H in O (water) 118.6
  formed: C-O in O=CO (formic acid) 109.2, C-H in O=CC1CO1 (formyloxirane) 91.2